Molecules relaxed and distorted, calculated positions (Å). Atoms in the order of the SMILES, hydrogens last

CPC:

88.0 kJ/mol higher:
atom  x (Å)   y (Å)   z (Å)
C1    1.058   -1.114  -0.033
P2    -0.536  -0.382  -0.784
C3    -0.694  1.162   0.213
H4    1.099   -2.002  -0.404
H5    0.954   -0.917  1.058
H6    1.810   -0.517  -0.513
H7    -1.537  -1.212  -0.079
H8    -1.635  1.646   0.115
H9    0.118   1.936   -0.295
H10   -0.555  0.972   1.269

Relaxed:
atom  x (Å)   y (Å)   z (Å)
C1    0.955   -1.039  -0.141
P2    -0.578  -0.305  -0.849
C3    -0.666  1.244   0.141
H4    1.065   -2.062  -0.496
H5    0.960   -1.037  0.948
H6    1.812   -0.470  -0.499
H7    -1.501  -1.054  -0.084
H8    -1.626  1.729   -0.027
H9    0.114   1.924   -0.201
H10   -0.535  1.069   1.208

O=C(Nc1ccc(F)cc1)N[C@@H]1CO1:

207.8 kJ/mol higher:
atom  x (Å)   y (Å)   z (Å)
O1    -2.042  -0.178  -1.426
C2    -1.314  -0.767  -0.653
N3    -0.237  -0.234  0.001
C4    0.343   0.896   0.089
C5    1.274   1.441   0.780
C6    1.829   2.712   0.743
C7    1.346   3.617   -0.184
F8    1.877   4.853   -0.228
C9    0.332   3.288   -1.062
C10   -0.224  2.014   -1.023
N11   -1.535  -2.101  -0.316
C12   -0.466  -2.963  0.033
C13   -0.707  -4.026  0.999
O14   0.007   -2.844  1.375
H15   0.133   -0.781  0.763
H16   1.643   0.719   1.497
H17   2.623   2.999   1.416
H18   -0.022  4.023   -1.769
H19   -1.020  1.743   -1.695
H20   -2.280  -2.502  -0.861
H21   0.342   -3.062  -0.684
H22   -0.109  -4.926  0.963
H23   -1.696  -4.108  1.429

Relaxed:
atom  x (Å)   y (Å)   z (Å)
O1    -2.042  -0.178  -1.426
C2    -1.314  -0.767  -0.653
N3    -0.237  -0.234  0.001
C4    0.249   1.082   -0.097
C5    1.274   1.441   0.780
C6    1.829   2.712   0.743
C7    1.346   3.617   -0.184
F8    1.877   4.853   -0.228
C9    0.332   3.288   -1.062
C10   -0.224  2.014   -1.023
N11   -1.535  -2.101  -0.316
C12   -0.466  -2.963  0.033
C13   -0.707  -4.026  0.999
O14   0.007   -2.844  1.375
H15   0.133   -0.781  0.763
H16   1.643   0.719   1.497
H17   2.623   2.999   1.416
H18   -0.022  4.023   -1.769
H19   -1.020  1.743   -1.695
H20   -2.280  -2.502  -0.861
H21   0.342   -3.062  -0.684
H22   -0.109  -4.926  0.963
H23   -1.696  -4.108  1.429